## Calculated effects of one substituent (isolated molecules, 298.15 K, ±0.02 eV)

### Bond dissociation enthalpy

substituent: molecule; product; bond dissociation enthalpy (eV)
- bromo: CC(=O)CC(N)CBr; CC(=O)C[C](N)CBr + [H]; 3.782
- methylsulfonyl: CC(=O)CC(N)CS(C)(=O)=O; CC(=O)C[C](N)CS(C)(=O)=O + [H]; 3.851
- acetyl: CC(=O)CC(N)CC(C)=O; CC(=O)C[C](N)CC(C)=O + [H]; 3.907
- aminomethyl: CC(=O)CC(N)CCN; CC(=O)C[C](N)CCN + [H]; 3.915
- methoxycarbonyl: COC(=O)CC(N)CC(C)=O; COC(=O)C[C](N)CC(C)=O + [H]; 3.932
- mercapto: CC(=O)CC(N)CS; CC(=O)C[C](N)CS + [H]; 3.932
- nitro: CC(=O)CC(N)C[N+](=O)[O-]; CC(=O)C[C](N)C[N+](=O)[O-] + [H]; 3.937
- cyclopropyl: CC(=O)CC(N)CC1CC1; CC(=O)C[C](N)CC1CC1 + [H]; 3.948
- vinyl: C=CCC(N)CC(C)=O; C=CC[C](N)CC(C)=O + [H]; 3.957
- H: CC(=O)CC(C)N; C[C](N)CC(C)=O + [H]; 3.960
- ethyl: CCCC(N)CC(C)=O; CCC[C](N)CC(C)=O + [H]; 3.963
- phenyl: CC(=O)CC(N)Cc1ccccc1; CC(=O)C[C](N)Cc1ccccc1 + [H]; 3.964

### Imine formation with methylamine with CN

substituent: molecule; product; reaction enthalpy (eV)
- nitro: CC#CCC(=O)C(O)[N+](=O)[O-]; CC#CCC(=NC)C(O)[N+](=O)[O-] + O; -0.203
- fluoro: CC#CCC(=O)C(O)F; CC#CCC(=NC)C(O)F + O; -0.172
- hydroxy: CC#CCC(=O)C(O)O; CC#CCC(=NC)C(O)O + O; -0.135
- ethynyl: C#CC(O)C(=O)CC#CC; C#CC(O)C(CC#CC)=NC + O; -0.100
- phenyl: CC#CCC(=O)C(O)c1ccccc1; CC#CCC(=NC)C(O)c1ccccc1 + O; -0.065
- 4-methylphenyl: CC#CCC(=O)C(O)c1ccc(C)cc1; CC#CCC(=NC)C(O)c1ccc(C)cc1 + O; -0.064
- H: CC#CCC(=O)CO; CC#CCC(CO)=NC + O; -0.048